# Computed conformers (isolated molecules, atoms numbered as in the SMILES, hydrogens last, machine-learned potential, ±0.4 kJ/mol)

## C#CC/C=C\C(=O)OCCC(=O)O

| conformer | shape | energy above the lowest (kJ/mol) |
| --- | --- | --- |
| 1 | C2-C3-C4-C5 -134°; C4-C5-C6-O7 -9°; C5-C6-O8-C9 179°; C6-O8-C9-C10 78°; O8-C9-C10-C11 174° | 0.0 |
| 2 | C2-C3-C4-C5 -139°; C4-C5-C6-O7 -9°; C5-C6-O8-C9 -178°; C6-O8-C9-C10 -81°; O8-C9-C10-C11 -175° | 0.3 |
| 3 | C2-C3-C4-C5 -138°; C4-C5-C6-O7 -7°; C5-C6-O8-C9 -179°; C6-O8-C9-C10 -81°; O8-C9-C10-C11 -67° | 0.3 |
| 4 | C2-C3-C4-C5 -137°; C4-C5-C6-O7 -9°; C5-C6-O8-C9 179°; C6-O8-C9-C10 180°; O8-C9-C10-C11 69° | 0.3 |
| 5 | C2-C3-C4-C5 -143°; C4-C5-C6-O7 -9°; C5-C6-O8-C9 -178°; C6-O8-C9-C10 175°; O8-C9-C10-C11 -69° | 0.6 |

## C#CC/C=C\C(=O)OCCC(C)=O

| conformer | shape | energy above the lowest (kJ/mol) |
| --- | --- | --- |
| 1 | C2-C3-C4-C5 -168°; C4-C5-C6-O7 -6°; C5-C6-O8-C9 -179°; C6-O8-C9-C10 -79°; O8-C9-C10-C11 -174° | 0.0 |
| 2 | C2-C3-C4-C5 135°; C4-C5-C6-O7 9°; C5-C6-O8-C9 -180°; C6-O8-C9-C10 -80°; O8-C9-C10-C11 -69° | 0.9 |
| 3 | C2-C3-C4-C5 161°; C4-C5-C6-O7 5°; C5-C6-O8-C9 -180°; C6-O8-C9-C10 -81°; O8-C9-C10-C11 -68° | 0.9 |
| 4 | C2-C3-C4-C5 -138°; C4-C5-C6-O7 -8°; C5-C6-O8-C9 -179°; C6-O8-C9-C10 -81°; O8-C9-C10-C11 -70° | 1.3 |
| 5 | C2-C3-C4-C5 -139°; C4-C5-C6-O7 -10°; C5-C6-O8-C9 179°; C6-O8-C9-C10 180°; O8-C9-C10-C11 70° | 1.6 |

## C#CC/C=C\C(=O)OCCC=C

| conformer | shape | energy above the lowest (kJ/mol) |
| --- | --- | --- |
| 1 | C2-C3-C4-C5 141°; C4-C5-C6-O7 15°; C5-C6-O8-C9 176°; C6-O8-C9-C10 -96°; O8-C9-C10-C11 63° | 0.0 |
| 2 | C2-C3-C4-C5 -139°; C4-C5-C6-O7 -10°; C5-C6-O8-C9 -179°; C6-O8-C9-C10 82°; O8-C9-C10-C11 -178° | 0.1 |
| 3 | C2-C3-C4-C5 -140°; C4-C5-C6-O7 -6°; C5-C6-O8-C9 177°; C6-O8-C9-C10 -99°; O8-C9-C10-C11 63° | 0.5 |
| 4 | C2-C3-C4-C5 -140°; C4-C5-C6-O7 -8°; C5-C6-O8-C9 180°; C6-O8-C9-C10 -82°; O8-C9-C10-C11 -174° | 0.7 |

## C#CC/C=C/C(=O)OCCO

| conformer | shape | energy above the lowest (kJ/mol) |
| --- | --- | --- |
| 1 | C2-C3-C4-C5 0°; C4-C5-C6-O7 -1°; C5-C6-O8-C9 176°; C6-O8-C9-C10 73°; O8-C9-C10-O11 -93°; hydrogen bond O11-H···O7 1.91 Å | 0.0 |
| 2 | C2-C3-C4-C5 0°; C4-C5-C6-O7 0°; C5-C6-O8-C9 180°; C6-O8-C9-C10 179°; O8-C9-C10-O11 63° | 1.6 |
| 3 | C2-C3-C4-C5 0°; C4-C5-C6-O7 -180°; C5-C6-O8-C9 -176°; C6-O8-C9-C10 -73°; O8-C9-C10-O11 94°; hydrogen bond O11-H···O7 1.92 Å | 3.4 |
| 4 | C2-C3-C4-C5 124°; C4-C5-C6-O7 0°; C5-C6-O8-C9 -176°; C6-O8-C9-C10 -73°; O8-C9-C10-O11 93°; hydrogen bond O11-H···O7 1.91 Å | 4.7 |
| 5 | C2-C3-C4-C5 123°; C4-C5-C6-O7 -3°; C5-C6-O8-C9 176°; C6-O8-C9-C10 70°; O8-C9-C10-O11 -95°; hydrogen bond O11-H···O7 1.91 Å | 4.7 |

## C#CC/C=C\C(=O)OCCO

| conformer | shape | energy above the lowest (kJ/mol) |
| --- | --- | --- |
| 1 | C2-C3-C4-C5 176°; C4-C5-C6-O7 2°; C5-C6-O8-C9 -175°; C6-O8-C9-C10 -72°; O8-C9-C10-O11 95°; hydrogen bond O11-H···O7 1.92 Å | 0.0 |
| 2 | C2-C3-C4-C5 -147°; C4-C5-C6-O7 -9°; C5-C6-O8-C9 175°; C6-O8-C9-C10 71°; O8-C9-C10-O11 -96°; hydrogen bond O11-H···O7 1.93 Å | 0.4 |
| 3 | C2-C3-C4-C5 -86°; C4-C5-C6-O7 -174°; C5-C6-O8-C9 174°; C6-O8-C9-C10 -171°; O8-C9-C10-O11 63° | 0.9 |
| 4 | C2-C3-C4-C5 -141°; C4-C5-C6-O7 -7°; C5-C6-O8-C9 -180°; C6-O8-C9-C10 -179°; O8-C9-C10-O11 64° | 1.1 |
| 5 | C2-C3-C4-C5 -135°; C4-C5-C6-O7 -7°; C5-C6-O8-C9 -179°; C6-O8-C9-C10 -88°; O8-C9-C10-O11 -63° | 2.9 |

## C#CC/C=C\C(=O)OCc1ccc(F)cc1

| conformer | shape | energy above the lowest (kJ/mol) |
| --- | --- | --- |
| 1 | C2-C3-C4-C5 141°; C4-C5-C6-O7 11°; C5-C6-O8-C9 178°; C6-O8-C9-C10 -84°; O8-C9-C10-C11 -82° | 0.0 |
| 2 | C2-C3-C4-C5 -135°; C4-C5-C6-O7 -5°; C5-C6-O8-C9 -178°; C6-O8-C9-C10 86°; O8-C9-C10-C11 83° | 0.1 |
| 3 | C2-C3-C4-C5 137°; C4-C5-C6-O7 9°; C5-C6-O8-C9 -180°; C6-O8-C9-C10 87°; O8-C9-C10-C11 -93° | 0.2 |
| 4 | C2-C3-C4-C5 -149°; C4-C5-C6-O7 -8°; C5-C6-O8-C9 -179°; C6-O8-C9-C10 179°; O8-C9-C10-C11 -84° | 3.1 |
| 5 | C2-C3-C4-C5 -135°; C4-C5-C6-O7 -9°; C5-C6-O8-C9 -179°; C6-O8-C9-C10 177°; O8-C9-C10-C11 -86° | 3.2 |